**Conformers of CN(/C=C\F)CC(F)F, computed (gas phase, atoms numbered as in the SMILES, hydrogens last, ±0.4 kJ/mol)**

| conformer | shape | relative energy (kJ/mol) |
| --- | --- | --- |
| 1 | C1-N2-C3-C4 -157°; C1-N2-C6-C7 77°; N2-C6-C7-F8 -65° | 0.00 |
| 2 | C1-N2-C3-C4 -179°; C1-N2-C6-C7 -106°; N2-C6-C7-F8 -179° | 2.62 |
| 3 | C1-N2-C3-C4 5°; C1-N2-C6-C7 75°; N2-C6-C7-F8 -68° | 3.73 |
| 4 | C1-N2-C3-C4 8°; C1-N2-C6-C7 75°; N2-C6-C7-F8 59° | 7.95 |
| 5 | C1-N2-C3-C4 -161°; C1-N2-C6-C7 66°; N2-C6-C7-F8 47° | 8.64 |